Conformers (calculated, gas phase, atoms numbered as in the SMILES, hydrogens last, ±0.1 kcal/mol)

**CC(=O)/C=C/[C@@H](O)C1CCC1**

conformer	shape	relative energy (kcal/mol)
1	C1-C2-C4-C5 0°; C4-C5-C6-O7 125°; C5-C6-O7-H18 -60°; C5-C6-C8-C9 172°	0.00
2	C1-C2-C4-C5 178°; C4-C5-C6-O7 -4°; C5-C6-O7-H18 176°; C5-C6-C8-C9 171°	0.13
3	C1-C2-C4-C5 -178°; C4-C5-C6-O7 0°; C5-C6-O7-H18 65°; C5-C6-C8-C9 -70°	0.79
4	C1-C2-C4-C5 1°; C4-C5-C6-O7 125°; C5-C6-O7-H18 -58°; C5-C6-C8-C9 56°	1.08
5	C1-C2-C4-C5 -3°; C4-C5-C6-O7 1°; C5-C6-O7-H18 66°; C5-C6-C8-C9 72°	1.16

**CC(=O)/C=C\[C@@H](O)C1CCC1**

conformer	shape	relative energy (kcal/mol)
1	C1-C2-C4-C5 161°; C4-C5-C6-O7 71°; C5-C6-O7-H18 -70°; C5-C6-C8-C9 -69°; hydrogen bond O7-H···O3 1.97 Å	0.00
2	C1-C2-C4-C5 161°; C4-C5-C6-O7 71°; C5-C6-O7-H18 -70°; C5-C6-C8-C9 65°; hydrogen bond O7-H···O3 1.98 Å	0.12
3	C1-C2-C4-C5 172°; C4-C5-C6-O7 -28°; C5-C6-O7-H18 47°; C5-C6-C8-C9 -73°; hydrogen bond O7-H···O3 1.75 Å	0.65
4	C1-C2-C4-C5 177°; C4-C5-C6-O7 -41°; C5-C6-O7-H18 60°; C5-C6-C8-C9 64°; hydrogen bond O7-H···O3 1.80 Å	0.88
5	C1-C2-C4-C5 162°; C4-C5-C6-O7 71°; C5-C6-O7-H18 -70°; C5-C6-C8-C9 52°; hydrogen bond O7-H···O3 1.96 Å	1.37

**C[S@@](=O)/C=C/C=C/C=C\[C@H]1CO1**

conformer	shape	relative energy (kcal/mol)
1	C1-S2-C4-C5 -118°; C4-C5-C6-C7 -179°; C6-C7-C8-C9 -179°; C8-C9-C10-C11 150°	0.00
2	C1-S2-C4-C5 123°; C4-C5-C6-C7 -180°; C6-C7-C8-C9 -178°; C8-C9-C10-C11 151°	1.57
3	C1-S2-C4-C5 121°; C4-C5-C6-C7 180°; C6-C7-C8-C9 -178°; C8-C9-C10-C11 -85°	2.34
4	C1-S2-C4-C5 -118°; C4-C5-C6-C7 -179°; C6-C7-C8-C9 37°; C8-C9-C10-C11 -176°	2.98

**C[S@@](=O)/C=C/C=C\C=C/[C@@H]1CO1**

conformer	shape	relative energy (kcal/mol)
1	C1-S2-C4-C5 -117°; C4-C5-C6-C7 -178°; C6-C7-C8-C9 176°; C8-C9-C10-C11 -148°	0.00
2	C1-S2-C4-C5 -118°; C4-C5-C6-C7 -178°; C6-C7-C8-C9 180°; C8-C9-C10-C11 81°	0.98
3	C1-S2-C4-C5 122°; C4-C5-C6-C7 179°; C6-C7-C8-C9 176°; C8-C9-C10-C11 -149°	1.78
4	C1-S2-C4-C5 101°; C4-C5-C6-C7 166°; C6-C7-C8-C9 -51°; C8-C9-C10-C11 -165°	2.47
5	C1-S2-C4-C5 124°; C4-C5-C6-C7 -178°; C6-C7-C8-C9 177°; C8-C9-C10-C11 88°	2.85

**C[S@@](=O)/C=C/C=C\C=C/[C@H]1CO1**

conformer	shape	relative energy (kcal/mol)
1	C1-S2-C4-C5 -119°; C4-C5-C6-C7 180°; C6-C7-C8-C9 -178°; C8-C9-C10-C11 -83°	0.00
2	C1-S2-C4-C5 -119°; C4-C5-C6-C7 -179°; C6-C7-C8-C9 179°; C8-C9-C10-C11 79°	0.66
3	C1-S2-C4-C5 -104°; C4-C5-C6-C7 -163°; C6-C7-C8-C9 54°; C8-C9-C10-C11 159°	1.57
4	C1-S2-C4-C5 120°; C4-C5-C6-C7 178°; C6-C7-C8-C9 179°; C8-C9-C10-C11 81°	2.49

**O=C(Cc1cccs1)NCc1ccco1**

conformer	shape	relative energy (kcal/mol)
1	O1-C2-C3-C4 155°; C2-C3-C4-C5 98°; O1-C2-N9-C10 -10°; C2-N9-C10-C11 -87°; N9-C10-C11-C12 100°	0.00
2	O1-C2-C3-C4 156°; C2-C3-C4-C5 98°; O1-C2-N9-C10 -11°; C2-N9-C10-C11 -87°; N9-C10-C11-C12 103°	0.00
3	O1-C2-C3-C4 170°; C2-C3-C4-C5 88°; O1-C2-N9-C10 7°; C2-N9-C10-C11 83°; N9-C10-C11-C12 -98°	0.08
4	O1-C2-C3-C4 169°; C2-C3-C4-C5 92°; O1-C2-N9-C10 -1°; C2-N9-C10-C11 171°; N9-C10-C11-C12 112°	0.74
5	O1-C2-C3-C4 -115°; C2-C3-C4-C5 58°; O1-C2-N9-C10 20°; C2-N9-C10-C11 76°; N9-C10-C11-C12 -101°	0.90